Bond dissociation enthalpies, computed (isolated molecules, 298.15 K, ±2 kJ/mol)

COc1ccc(C=CC(C)O)cc1:

bond: radicals formed | bond dissociation enthalpy (kJ/mol)
- C-O: methyl radical ([CH3]) + CC(O)C=Cc1ccc([O])cc1 | 258.7
- C-O: methoxy radical (C[O]) + CC(O)C=Cc1cc[c]cc1 | 427.8
- C-C: COc1cc[c]cc1 + [CH]=CC(C)O | 493.4
- C-C: [CH]=Cc1ccc(OC)cc1 + C[CH]O | 409.6
- C-C: COc1ccc(C=C[CH]O)cc1 + methyl radical ([CH3]) | 289.1
- C-O: C[CH]C=Cc1ccc(OC)cc1 + hydroxyl radical ([OH]) | 320.9
- C-H: [CH2]Oc1ccc(C=CC(C)O)cc1 + hydrogen atom ([H]) | 408.9
- C-H: COc1[c]cc(C=CC(C)O)cc1 + hydrogen atom ([H]) | 471.4
- C-H: COc1c[c]c(C=CC(C)O)cc1 + hydrogen atom ([H]) | 471.5
- C-H: COc1ccc([C]=CC(C)O)cc1 + hydrogen atom ([H]) | 435.8
- C-H: COc1ccc(C=[C]C(C)O)cc1 + hydrogen atom ([H]) | 458.6
- C-H: COc1ccc(C=C[C](C)O)cc1 + hydrogen atom ([H]) | 319.1
- C-H: [CH2]C(O)C=Cc1ccc(OC)cc1 + hydrogen atom ([H]) | 429.9
- O-H: COc1ccc(C=CC(C)[O])cc1 + hydrogen atom ([H]) | 446.8

CP(C)C(O)C=Cc1ccc(N)cc1:

- C-P: methyl radical ([CH3]) + C[P]C(O)C=Cc1ccc(N)cc1 | 312.5
- C-P: C[P]C + Nc1ccc(C=C[CH]O)cc1 | 204.4
- C-O: CP(C)[CH]C=Cc1ccc(N)cc1 + hydroxyl radical ([OH]) | 305.8
- C-C: CP(C)[CH]O + [CH]=Cc1ccc(N)cc1 | 393.9
- C-C: [CH]=CC(O)P(C)C + Nc1cc[c]cc1 | 492.8
- C-N: CP(C)C(O)C=Cc1cc[c]cc1 + amino radical ([NH2]) | 435.8
- C-H: [CH2]P(C)C(O)C=Cc1ccc(N)cc1 + hydrogen atom ([H]) | 409.7
- C-H: CP(C)[C](O)C=Cc1ccc(N)cc1 + hydrogen atom ([H]) | 308.7
- O-H: CP(C)C([O])C=Cc1ccc(N)cc1 + hydrogen atom ([H]) | 395.1
- C-H: CP(C)C(O)[C]=Cc1ccc(N)cc1 + hydrogen atom ([H]) | 457.3
- C-H: CP(C)C(O)C=[C]c1ccc(N)cc1 + hydrogen atom ([H]) | 433.9
- C-H: CP(C)C(O)C=Cc1[c]cc(N)cc1 + hydrogen atom ([H]) | 469.3
- C-H: CP(C)C(O)C=Cc1c[c]c(N)cc1 + hydrogen atom ([H]) | 473.6
- N-H: CP(C)C(O)C=Cc1ccc([NH])cc1 + hydrogen atom ([H]) | 370.9

CS(=O)(=O)C=CC(O)CO:

- C-S: methyl radical ([CH3]) + O=[S](=O)C=CC(O)CO | 301.9
- C-S: C[S](=O)=O + [CH]=CC(O)CO | 342.4
- C-C: [CH]=CS(C)(=O)=O + O[CH]CO | 411.9
- C-O: CS(=O)(=O)C=C[CH]CO + hydroxyl radical ([OH]) | 353.0
- C-C: CS(=O)(=O)C=C[CH]O + [CH2]O | 272.3
- C-O: [CH2]C(O)C=CS(C)(=O)=O + hydroxyl radical ([OH]) | 404.7
- C-H: [CH2]S(=O)(=O)C=CC(O)CO + hydrogen atom ([H]) | 436.4
- C-H: CS(=O)(=O)[C]=CC(O)CO + hydrogen atom ([H]) | 463.3
- C-H: CS(=O)(=O)C=[C]C(O)CO + hydrogen atom ([H]) | 445.6
- C-H: CS(=O)(=O)C=C[C](O)CO + hydrogen atom ([H]) | 318.9
- O-H: CS(=O)(=O)C=CC([O])CO + hydrogen atom ([H]) | 451.4
- C-H: CS(=O)(=O)C=CC(O)[CH]O + hydrogen atom ([H]) | 404.5
- O-H: CS(=O)(=O)C=CC(O)C[O] + hydrogen atom ([H]) | 443.8